Conformers of C=CN1[C@H](C(=C)F)C[C@H]2C[C@@H](OCC)[C@@]3([C@H](O)Cl)CC[C@@]213 (calculated, isolated molecules, atoms numbered as in the SMILES, hydrogens last, machine-learned potential, ±0.4 kJ/mol):

conformer,shape,relative energy (kJ/mol)
1,C1-C2-N3-C4 -2°; N3-C4-C5-C6 133°; C10-C11-O12-C13 -169°; C11-O12-C13-C14 179°; C11-C15-C16-O17 -158°,0.00
2,C1-C2-N3-C4 5°; N3-C4-C5-C6 -8°; C10-C11-O12-C13 -171°; C11-O12-C13-C14 178°; C11-C15-C16-O17 -157°,1.98
3,C1-C2-N3-C4 -2°; N3-C4-C5-C6 134°; C10-C11-O12-C13 -76°; C11-O12-C13-C14 -179°; C11-C15-C16-O17 -158°,4.33
4,C1-C2-N3-C4 -4°; N3-C4-C5-C6 135°; C10-C11-O12-C13 -171°; C11-O12-C13-C14 83°; C11-C15-C16-O17 -158°,5.32
5,C1-C2-N3-C4 5°; N3-C4-C5-C6 -9°; C10-C11-O12-C13 -172°; C11-O12-C13-C14 81°; C11-C15-C16-O17 -158°,7.08